Calculated conformers of CC[C@@H]1CC[C@H](C(N)=O)[C@H](C(=O)O)C1 (gas phase, atoms numbered as in the SMILES, hydrogens last, from a machine-learned potential, ±0.004 eV)

| conformer | shape | energy above the lowest (eV) |
| --- | --- | --- |
| 1 | C1-C2-C3-C4 -174°; C5-C6-C7-N8 56°; C6-C7-N8-H26 13°; C6-C10-C11-O12 -149°; C10-C11-O13-H29 179°; C2 on C3 equatorial; C7 on C6 axial; C11 on C10 equatorial | 0.000 |
| 2 | C1-C2-C3-C4 -62°; C5-C6-C7-N8 160°; C6-C7-N8-H26 -4°; C6-C10-C11-O12 -132°; C10-C11-O13-H29 175°; C2 on C3 equatorial; C7 on C6 axial; C11 on C10 equatorial | 0.019 |
| 3 | C1-C2-C3-C4 62°; C5-C6-C7-N8 69°; C6-C7-N8-H26 171°; C6-C10-C11-O12 28°; C10-C11-O13-H29 -179°; C2 on C3 equatorial; C7 on C6 axial; C11 on C10 equatorial | 0.022 |
| 4 | C1-C2-C3-C4 -174°; C5-C6-C7-N8 63°; C6-C7-N8-H26 5°; C6-C10-C11-O12 114°; C10-C11-O13-H29 9°; C2 on C3 equatorial; C7 on C6 axial; C11 on C10 equatorial; hydrogen bond O13-H···O9 1.73 Å | 0.032 |
| 5 | C1-C2-C3-C4 -63°; C5-C6-C7-N8 65°; C6-C7-N8-H26 5°; C6-C10-C11-O12 113°; C10-C11-O13-H29 9°; C2 on C3 equatorial; C7 on C6 axial; C11 on C10 equatorial; hydrogen bond O13-H···O9 1.74 Å | 0.034 |